Bond strengths, calculated (gas phase, 298.15 K, machine-learned potential, ±0.5 kcal/mol)

**CCc1cnccc1OC(C)=O**

bond: radicals formed; bond dissociation enthalpy (kcal/mol)
C-H: CCc1cnc[c]c1OC(C)=O + hydrogen atom ([H]); 114.0
C-H: CCc1cn[c]cc1OC(C)=O + hydrogen atom ([H]); 107.8
C-H: CCc1[c]nccc1OC(C)=O + hydrogen atom ([H]); 107.3
C-C: ethyl radical ([CH2]C) + CC(=O)Oc1[c]cncc1; 104.2
C-H: [CH2]Cc1cnccc1OC(C)=O + hydrogen atom ([H]); 101.4
C-O: CCc1[c]ccnc1 + CC([O])=O; 99.9
C-H: [CH2]C(=O)Oc1ccncc1CC + hydrogen atom ([H]); 98.6
C-C: CCc1cnccc1O[C]=O + methyl radical ([CH3]); 93.4
C-H: C[CH]c1cnccc1OC(C)=O + hydrogen atom ([H]); 88.7
C-O: CCc1cnccc1[O] + acetyl radical (C[C]=O); 79.4
C-C: methyl radical ([CH3]) + [CH2]c1cnccc1OC(C)=O; 78.5

**CN(C)c1ccncc1C#N**

C-C: CN(C)c1[c]cncc1 + [C]#N; 131.2
C-H: CN(C)c1[c]cncc1C#N + hydrogen atom ([H]); 112.6
C-H: CN(C)c1ccn[c]c1C#N + hydrogen atom ([H]); 108.1
C-H: CN(C)c1c[c]ncc1C#N + hydrogen atom ([H]); 107.7
C-N: C[N]C + N#Cc1[c]ccnc1; 98.4
C-H: [CH2]N(C)c1ccncc1C#N + hydrogen atom ([H]); 91.2
C-N: methyl radical ([CH3]) + C[N]c1ccncc1C#N; 75.0

**CN(C)c1ccncc1Cl**

C-H: CN(C)c1[c]cncc1Cl + hydrogen atom ([H]); 112.3
C-H: CN(C)c1ccn[c]c1Cl + hydrogen atom ([H]); 108.4
C-H: CN(C)c1c[c]ncc1Cl + hydrogen atom ([H]); 107.8
C-N: C[N]C + Clc1[c]ccnc1; 95.8
C-Cl: CN(C)c1[c]cncc1 + chlorine atom ([Cl]); 92.3
C-H: [CH2]N(C)c1ccncc1Cl + hydrogen atom ([H]); 91.9
C-N: methyl radical ([CH3]) + C[N]c1ccncc1Cl; 72.7

**CN(C)c1ccncc1N(C)C**

C-H: CN(C)c1[c]cncc1N(C)C + hydrogen atom ([H]); 111.6
C-H: CN(C)c1c[c]ncc1N(C)C + hydrogen atom ([H]); 107.4
C-H: CN(C)c1[c]nccc1N(C)C + hydrogen atom ([H]); 105.3
C-N: C[N]C + CN(C)c1[c]ccnc1; 92.8
C-H: [CH2]N(C)c1ccncc1N(C)C + hydrogen atom ([H]); 91.7
C-H: [CH2]N(C)c1cnccc1N(C)C + hydrogen atom ([H]); 91.3
C-N: CN(C)c1[c]cncc1 + C[N]C; 90.6
C-N: methyl radical ([CH3]) + C[N]c1ccncc1N(C)C; 69.8
C-N: C[N]c1cnccc1N(C)C + methyl radical ([CH3]); 68.0

**CN(C)c1ccncc1O**

C-H: CN(C)c1[c]cncc1O + hydrogen atom ([H]); 112.6
C-O: CN(C)c1[c]cncc1 + hydroxyl radical ([OH]); 109.0
C-H: CN(C)c1ccn[c]c1O + hydrogen atom ([H]); 108.2
C-H: CN(C)c1c[c]ncc1O + hydrogen atom ([H]); 107.8
C-N: C[N]C + Oc1[c]ccnc1; 96.9
C-H: [CH2]N(C)c1ccncc1O + hydrogen atom ([H]); 92.2
O-H: CN(C)c1ccncc1[O] + hydrogen atom ([H]); 81.8
C-N: methyl radical ([CH3]) + C[N]c1ccncc1O; 66.4

**CN(C)c1ccncc1S(C)(=O)=O**

C-H: CN(C)c1[c]cncc1S(C)(=O)=O + hydrogen atom ([H]); 112.8
C-H: CN(C)c1c[c]ncc1S(C)(=O)=O + hydrogen atom ([H]); 107.4
C-H: CN(C)c1ccn[c]c1S(C)(=O)=O + hydrogen atom ([H]); 106.8
C-H: [CH2]S(=O)(=O)c1cnccc1N(C)C + hydrogen atom ([H]); 104.5
C-N: C[N]C + CS(=O)(=O)c1[c]ccnc1; 95.2
C-H: [CH2]N(C)c1ccncc1S(C)(=O)=O + hydrogen atom ([H]); 92.5
C-S: CN(C)c1[c]cncc1 + C[S](=O)=O; 77.1
C-N: methyl radical ([CH3]) + C[N]c1ccncc1S(C)(=O)=O; 73.2
C-S: CN(C)c1ccncc1[S](=O)=O + methyl radical ([CH3]); 72.5